**Reaction enthalpies from bond strengths (calculated, gas phase, 298.15 K, bond dissociation enthalpies in kJ/mol, from a machine-learned potential, ±3 kJ/mol)**

CS(=O)(=O)CC(=O)c1cccc(Br)c1 + O (water) -> CS(=O)(=O)CC(=O)c1cccc(O)c1 + Br (hydrogen bromide); broken C-Br in CS(=O)(=O)CC(=O)c1cccc(Br)c1 341.6, O-H in O (water) 496.4; formed C-O in CS(=O)(=O)CC(=O)c1cccc(O)c1 468.4, Br-H in Br (hydrogen bromide) 364.7; ΔH 838.0 - 833.1 = 4.9 kJ/mol

OC(c1ccccc1)c1ncccc1S + ClCl (chlorine) -> OC(Cl)(c1ccccc1)c1ncccc1S + Cl (hydrogen chloride); broken C-H in OC(c1ccccc1)c1ncccc1S 331.6, Cl-Cl in ClCl (chlorine) 242.0; formed C-Cl in OC(Cl)(c1ccccc1)c1ncccc1S 270.9, H-Cl in Cl (hydrogen chloride) 431.1; ΔH 573.6 - 702.0 = -128.4 kJ/mol